# Conformers (computed, isolated molecules, atoms numbered as in the SMILES, hydrogens last, ±0.1 kcal/mol)

## CS[C@H]1C[C@H]1[C@@H](O)N(C)C

{"conformer": "1", "shape": "C1-S2-C3-C4 -154°; C4-C5-C6-O7 22°; C5-C6-O7-H19 60°; C5-C6-N8-C9 172°", "relative_energy_kcal_per_mol": 0.00}
{"conformer": "2", "shape": "C1-S2-C3-C4 -154°; C4-C5-C6-O7 155°; C5-C6-O7-H19 169°; C5-C6-N8-C9 78°", "relative_energy_kcal_per_mol": 0.27}
{"conformer": "3", "shape": "C1-S2-C3-C4 64°; C4-C5-C6-O7 34°; C5-C6-O7-H19 48°; C5-C6-N8-C9 -66°", "relative_energy_kcal_per_mol": 0.51}
{"conformer": "4", "shape": "C1-S2-C3-C4 70°; C4-C5-C6-O7 15°; C5-C6-O7-H19 65°; C5-C6-N8-C9 49°", "relative_energy_kcal_per_mol": 0.95}

## C#Cc1cccc(CCO)c1N

{"conformer": "1", "shape": "C6-C7-C8-C9 -93°; C7-C8-C9-O10 -59°; C8-C9-O10-H21 76°; C7-C11-N12-H22 -39°; hydrogen bond N12-H···O10 2.22 Å", "relative_energy_kcal_per_mol": 0.00}
{"conformer": "2", "shape": "C6-C7-C8-C9 100°; C7-C8-C9-O10 78°; C8-C9-O10-H21 -52°; C7-C11-N12-H22 -33°", "relative_energy_kcal_per_mol": 1.02}
{"conformer": "3", "shape": "C6-C7-C8-C9 -103°; C7-C8-C9-O10 -80°; C8-C9-O10-H21 -84°; C7-C11-N12-H22 -40°; hydrogen bond N12-H···O10 2.00 Å", "relative_energy_kcal_per_mol": 1.62}
{"conformer": "4", "shape": "C6-C7-C8-C9 -101°; C7-C8-C9-O10 -176°; C8-C9-O10-H21 179°; C7-C11-N12-H22 29°", "relative_energy_kcal_per_mol": 2.03}
{"conformer": "5", "shape": "C6-C7-C8-C9 -95°; C7-C8-C9-O10 -173°; C8-C9-O10-H21 -63°; C7-C11-N12-H22 -166°", "relative_energy_kcal_per_mol": 2.45}

## O=Cc1c[nH]c2cc(Cl)ccc12

{"conformer": "1", "shape": "O1-C2-C3-C4 180°", "relative_energy_kcal_per_mol": 0.00}
{"conformer": "2", "shape": "O1-C2-C3-C4 1°", "relative_energy_kcal_per_mol": 1.68}

## CCC[Si@](C)(CNO)c1c(Br)c(C=O)cc2ncoc12

{"conformer": "1", "shape": "C1-C2-C3-Si4 177°; C2-C3-Si4-C5 -77°; C3-Si4-C6-N7 -49°; Si4-C6-N7-O8 -175°; C6-N7-O8-H34 -126°", "relative_energy_kcal_per_mol": 0.00}
{"conformer": "2", "shape": "C1-C2-C3-Si4 -86°; C2-C3-Si4-C5 175°; C3-Si4-C6-N7 -82°; Si4-C6-N7-O8 -178°; C6-N7-O8-H34 -127°", "relative_energy_kcal_per_mol": 0.19}
{"conformer": "3", "shape": "C1-C2-C3-Si4 -176°; C2-C3-Si4-C5 -173°; C3-Si4-C6-N7 58°; Si4-C6-N7-O8 -89°; C6-N7-O8-H34 134°", "relative_energy_kcal_per_mol": 0.53}
{"conformer": "4", "shape": "C1-C2-C3-Si4 65°; C2-C3-Si4-C5 39°; C3-Si4-C6-N7 -150°; Si4-C6-N7-O8 -170°; C6-N7-O8-H34 -125°", "relative_energy_kcal_per_mol": 0.79}
{"conformer": "5", "shape": "C1-C2-C3-Si4 179°; C2-C3-Si4-C5 56°; C3-Si4-C6-N7 -173°; Si4-C6-N7-O8 -173°; C6-N7-O8-H34 -126°", "relative_energy_kcal_per_mol": 1.34}

## CC(C)[C@]12CCC[C@H]1CC[C@H](Cl)[C@@H]2/C=N/O

{"conformer": "1", "shape": "C1-C2-C4-C5 -78°; C11-C13-C14-N15 116°; C14-N15-O16-H38 177°; C2 on C4 equatorial; C5 on C4 axial; C7 on C8 equatorial; Cl12 on C11 equatorial; C14 on C13 axial", "relative_energy_kcal_per_mol": 0.00}
{"conformer": "2", "shape": "C1-C2-C4-C5 83°; C11-C13-C14-N15 123°; C14-N15-O16-H38 180°; C2 on C4 axial; C5 on C4 equatorial; C7 on C8 axial; Cl12 on C11 axial; C14 on C13 equatorial", "relative_energy_kcal_per_mol": 0.77}
{"conformer": "3", "shape": "C1-C2-C4-C5 -81°; C11-C13-C14-N15 -72°; C14-N15-O16-H38 -179°; C2 on C4 equatorial; C5 on C4 axial; C7 on C8 equatorial; Cl12 on C11 equatorial; C14 on C13 axial", "relative_energy_kcal_per_mol": 1.83}
{"conformer": "4", "shape": "C1-C2-C4-C5 60°; C11-C13-C14-N15 112°; C14-N15-O16-H38 178°; C2 on C4 equatorial; C5 on C4 axial; C7 on C8 equatorial; Cl12 on C11 equatorial; C14 on C13 axial", "relative_energy_kcal_per_mol": 2.78}

## CC(C)[C@]12CCC[C@H]1CC[C@H](Cl)[C@@H]2/C=N\O

{"conformer": "1", "shape": "C1-C2-C4-C5 -79°; C11-C13-C14-N15 109°; C14-N15-O16-H38 -178°; C2 on C4 equatorial; C5 on C4 axial; C7 on C8 equatorial; Cl12 on C11 equatorial; C14 on C13 axial", "relative_energy_kcal_per_mol": 0.00}
{"conformer": "2", "shape": "C1-C2-C4-C5 81°; C11-C13-C14-N15 125°; C14-N15-O16-H38 -178°; C2 on C4 axial; C5 on C4 equatorial; C7 on C8 axial; Cl12 on C11 axial; C14 on C13 equatorial", "relative_energy_kcal_per_mol": 0.23}
{"conformer": "3", "shape": "C1-C2-C4-C5 50°; C11-C13-C14-N15 73°; C14-N15-O16-H38 178°; C2 on C4 axial; C5 on C4 equatorial; C7 on C8 axial; Cl12 on C11 axial; C14 on C13 equatorial", "relative_energy_kcal_per_mol": 2.48}
{"conformer": "4", "shape": "C1-C2-C4-C5 42°; C11-C13-C14-N15 136°; C14-N15-O16-H38 -176°", "relative_energy_kcal_per_mol": 3.65}